## Computed reaction enthalpies from bond strengths (isolated molecules, 298.15 K, bond dissociation enthalpies in kJ/mol, ±2 kJ/mol)

CN(C(=O)O)c1cccs1 + [H][H] → O=CO + CNc1cccs1
Broken: C-N in CN(C(=O)O)c1cccs1 322.4, H-H in [H][H] 435.4
Formed: C-H in O=CO 411.6, N-H in CNc1cccs1 327.2
ΔH = 757.8 - 738.8 = 19.0 kJ/mol

CN(C)N(CCl)C(=O)O + Cl → O=C(O)N(Cl)CCl + CNC
Broken: N-N in CN(C)N(CCl)C(=O)O 297.0, Cl-H in Cl 431.1
Formed: N-Cl in O=C(O)N(Cl)CCl 261.8, N-H in CNC 392.6
ΔH = 728.1 - 654.4 = 73.7 kJ/mol

CNC(=O)O + ClCl → CCl + O=C(O)NCl
Broken: C-N in CNC(=O)O 400.9, Cl-Cl in ClCl 242.0
Formed: C-Cl in CCl 349.7, N-Cl in O=C(O)NCl 263.7
ΔH = 642.9 - 613.4 = 29.5 kJ/mol

COC(=O)N(F)C(=O)O + Br → O=C(O)N(F)Br + COC=O
Broken: N-C in COC(=O)N(F)C(=O)O 353.0, Br-H in Br 364.7
Formed: N-Br in O=C(O)N(F)Br 158.4, C-H in COC=O 415.9
ΔH = 717.7 - 574.3 = 143.4 kJ/mol

COC(=O)N(OC(F)(F)F)C(=O)O + C → COC(=O)N(C)C(=O)O + OC(F)(F)F
Broken: N-O in COC(=O)N(OC(F)(F)F)C(=O)O 285.3, C-H in C 438.0
Formed: N-C in COC(=O)N(C)C(=O)O 423.2, O-H in OC(F)(F)F 500.1
ΔH = 723.3 - 923.3 = -200.0 kJ/mol

COC(=O)N(Oc1ccccc1)C(=O)O + OO → O=C(O)O + COC(=O)N(O)Oc1ccccc1
Broken: C-N in COC(=O)N(Oc1ccccc1)C(=O)O 332.6, O-O in OO 209.5
Formed: C-O in O=C(O)O 465.2, N-O in COC(=O)N(O)Oc1ccccc1 215.3
ΔH = 542.1 - 680.5 = -138.4 kJ/mol